Calculated tautomeric equilibria (gas phase, 298.15 K, machine-learned potential, ±0.04 eV)

tautomer A: tautomer B; ΔH (A to B) (eV); ΔG (A to B) (eV)
- CP(C)OB(O)c1ccnnc1COc1ccn[nH]1: CP(C)OB(O)c1ccnnc1COc1cc[nH]n1; -0.204; -0.201
- CP(C)OC=C(O)N(CC(=O)c1ncon1)C(=N)O: CP(C)OCC(=O)N(CC(=O)c1ncon1)C(N)=O; -1.688; -1.677
- CP(C)OCC(=O)N(C=C(O)c1ncon1)C(=N)O: CP(C)OCC(=O)N(CC(=O)c1ncon1)C(N)=O; -0.928; -0.946
- CP(C)OC=C(O)N(CC(=O)c1ncon1)C(N)=O: CP(C)OCC(=O)N(CC(=O)c1ncon1)C(N)=O; -0.933; -0.884
- CP(C)OCC(=O)N(C=C(O)c1ncon1)C(N)=O: CP(C)OCC(=O)N(CC(=O)c1ncon1)C(N)=O; -0.564; -0.517